# Conformers, calculated (gas phase, atoms numbered as in the SMILES, hydrogens last, from a machine-learned potential, ±0.4 kJ/mol)

## CO[C@@]1(NN)CC[C@@H]2CCSC[C@@H]21

conformer: shape | energy above the lowest (kJ/mol)
1: C1-O2-C3-N4 67°; O2-C3-N4-N5 49°; C3-N4-N5-H18 90°; C7 on C8 axial; C3 on C13 equatorial | 0.00
2: C1-O2-C3-N4 -60°; O2-C3-N4-N5 -64°; C3-N4-N5-H18 87°; C7 on C8 axial; C3 on C13 equatorial | 5.44
3: C1-O2-C3-N4 60°; O2-C3-N4-N5 68°; C3-N4-N5-H18 37°; C7 on C8 equatorial; C3 on C13 axial | 6.44
4: C1-O2-C3-N4 62°; O2-C3-N4-N5 46°; C3-N4-N5-H18 -23°; hydrogen bond N5-H···O2 2.26 Å | 8.69

## CO[C@@]1(NN)CC[C@H]2CCSC[C@H]21

1: C1-O2-C3-N4 -60°; O2-C3-N4-N5 -46°; C3-N4-N5-H18 23°; C7 on C8 axial; C3 on C13 equatorial | 0.00
2: C1-O2-C3-N4 55°; O2-C3-N4-N5 48°; C3-N4-N5-H18 -23° | 10.51
3: C1-O2-C3-N4 -61°; O2-C3-N4-N5 -66°; C3-N4-N5-H18 80°; C7 on C8 axial; C3 on C13 equatorial | 11.69
4: C1-O2-C3-N4 -65°; O2-C3-N4-N5 -44°; C3-N4-N5-H18 23° | 14.10
5: C1-O2-C3-N4 -61°; O2-C3-N4-N5 -49°; C3-N4-N5-H18 26°; C7 on C8 equatorial; C3 on C13 axial | 15.50